# Bonds broken and formed (calculated, isolated molecules, 298.15 K, bond dissociation enthalpies in kJ/mol, ±2 kJ/mol)

O=CCC(=O)C=CCCO + BrBr (bromine) -> O=CBr + O=C(C=CCCO)CBr: ΔH -33 kJ/mol
  broken: C-C in O=CCC(=O)C=CCCO 319, Br-Br in BrBr (bromine) 192
  formed: C-Br in O=CBr 283, C-Br in O=C(C=CCCO)CBr 261